## Bond strengths (computed, gas phase, 298.15 K, ±0.03 eV)

### O=CC1CCCC(COC2CCNCC2)C1

bond: radicals formed | bond dissociation enthalpy (eV)
C-H: O=CC1CCCC(COC2[CH]CNCC2)C1 + hydrogen atom, [H] | 4.404
C-H: O=CC1CC[CH]C(COC2CCNCC2)C1 + hydrogen atom, [H] | 4.291
C-H: O=CC1[CH]C(COC2CCNCC2)CCC1 + hydrogen atom, [H] | 4.286
C-H: O=CC1C[CH]CC(COC2CCNCC2)C1 + hydrogen atom, [H] | 4.272
C-H: O=CC1[CH]CCC(COC2CCNCC2)C1 + hydrogen atom, [H] | 4.224
C-H: O=CC1CCC[C](COC2CCNCC2)C1 + hydrogen atom, [H] | 4.169
N-H: O=CC1CCCC(COC2CC[N]CC2)C1 + hydrogen atom, [H] | 4.148
C-H: O=CC1CCCC(CO[C]2CCNCC2)C1 + hydrogen atom, [H] | 4.047
C-H: O=CC1CCCC([CH]OC2CCNCC2)C1 + hydrogen atom, [H] | 4.038
C-H: O=CC1CCCC(COC2C[CH]NCC2)C1 + hydrogen atom, [H] | 3.955
C-H: O=[C]C1CCCC(COC2CCNCC2)C1 + hydrogen atom, [H] | 3.860
C-O: [O]CC1CCCC(C=O)C1 + [CH]1CCNCC1 | 3.686
C-O: [CH2]C1CCCC(C=O)C1 + [O]C1CCNCC1 | 3.680
C-H: O=C[C]1CCCC(COC2CCNCC2)C1 + hydrogen atom, [H] | 3.655
C-C: O=CC1C[CH]CCC1 + [CH2]OC1CCNCC1 | 3.645
C-C: formyl radical, [CH]=O + [CH]1CCCC(COC2CCNCC2)C1 | 3.633

### CC1CC(S)OC1=O

C-H: [CH2]C1CC(S)OC1=O + hydrogen atom, [H] | 4.442
C-H: CC1[CH]C(S)OC1=O + hydrogen atom, [H] | 4.308
C-H: CC1C[C](S)OC1=O + hydrogen atom, [H] | 4.081
C-H: C[C]1CC(S)OC1=O + hydrogen atom, [H] | 3.946
S-H: CC1CC([S])OC1=O + hydrogen atom, [H] | 3.835
C-C: methyl radical, [CH3] + O=C1[CH]CC(S)O1 | 3.717
C-S: CC1C[CH]OC1=O + sulfanyl radical, [SH] | 3.167

### COc1c(N=Cn2cnnc2Br)c(F)cc(C(N)=O)c1S(N)(=O)=O

C-F: COc1c(N=Cn2cnnc2Br)[c]cc(C(N)=O)c1S(N)(=O)=O + fluorine atom, [F] | 5.429
C-H: COc1c(N=Cn2[c]nnc2Br)c(F)cc(C(N)=O)c1S(N)(=O)=O + hydrogen atom, [H] | 5.188
C-H: COc1c(N=Cn2cnnc2Br)c(F)[c]c(C(N)=O)c1S(N)(=O)=O + hydrogen atom, [H] | 5.029
N-H: COc1c(N=Cn2cnnc2Br)c(F)cc(C([NH])=O)c1S(N)(=O)=O + hydrogen atom, [H] | 4.945
N-H: COc1c(N=Cn2cnnc2Br)c(F)cc(C(N)=O)c1S([NH])(=O)=O + hydrogen atom, [H] | 4.717
C-H: COc1c(N=[C]n2cnnc2Br)c(F)cc(C(N)=O)c1S(N)(=O)=O + hydrogen atom, [H] | 4.466
C-N: COc1c(N=Cn2cnnc2Br)c(F)cc([C]=O)c1S(N)(=O)=O + amino radical, [NH2] | 4.457
C-H: [CH2]Oc1c(N=Cn2cnnc2Br)c(F)cc(C(N)=O)c1S(N)(=O)=O + hydrogen atom, [H] | 4.317
C-C: COc1c(S(N)(=O)=O)[c]cc(F)c1N=Cn1cnnc1Br + N[C]=O | 4.268
C-O: methoxy radical, C[O] + NC(=O)c1cc(F)c(N=Cn2cnnc2Br)[c]c1S(N)(=O)=O | 4.244
C-N: COc1[c]c(F)cc(C(N)=O)c1S(N)(=O)=O + [N]=Cn1cnnc1Br | 4.159
C-N: [CH]=Nc1c(F)cc(C(N)=O)c(S(N)(=O)=O)c1OC + BrC1=NN=C[N]1 | 3.937
C-Br: COc1c(N=Cn2[c]nnc2)c(F)cc(C(N)=O)c1S(N)(=O)=O + bromine atom, [Br] | 3.657
C-S: COc1[c]c(C(N)=O)cc(F)c1N=Cn1cnnc1Br + N[S](=O)=O | 3.465
N-S: COc1c(N=Cn2cnnc2Br)c(F)cc(C(N)=O)c1[S](=O)=O + amino radical, [NH2] | 3.406
C-O: methyl radical, [CH3] + NC(=O)c1cc(F)c(N=Cn2cnnc2Br)c([O])c1S(N)(=O)=O | 2.786

### CSc1cccc(C(=O)OCC(C)C)c1

C-H: CSc1cc[c]c(C(=O)OCC(C)C)c1 + hydrogen atom, [H] | 4.956
C-H: CSc1[c]c(C(=O)OCC(C)C)ccc1 + hydrogen atom, [H] | 4.909
C-H: CSc1c[c]cc(C(=O)OCC(C)C)c1 + hydrogen atom, [H] | 4.893
C-H: CSc1[c]ccc(C(=O)OCC(C)C)c1 + hydrogen atom, [H] | 4.887
C-C: CSc1c[c]ccc1 + CC(C)CO[C]=O | 4.663
C-H: [CH2]C(C)COC(=O)c1cccc(SC)c1 + hydrogen atom, [H] | 4.421
C-O: CSc1cccc([C]=O)c1 + CC(C)C[O] | 4.355
C-H: CSc1cccc(C(=O)O[CH]C(C)C)c1 + hydrogen atom, [H] | 4.276
C-H: CSc1cccc(C(=O)OC[C](C)C)c1 + hydrogen atom, [H] | 4.230
C-H: [CH2]Sc1cccc(C(=O)OCC(C)C)c1 + hydrogen atom, [H] | 4.096
C-O: CSc1cccc(C([O])=O)c1 + [CH2]C(C)C | 3.919
C-C: C[CH]COC(=O)c1cccc(SC)c1 + methyl radical, [CH3] | 3.868
C-C: [CH2]OC(=O)c1cccc(SC)c1 + isopropyl radical, C[CH]C | 3.831
C-S: C[S] + CC(C)COC(=O)c1c[c]ccc1 | 3.765
C-S: methyl radical, [CH3] + CC(C)COC(=O)c1cccc([S])c1 | 2.953

### c1nnnc2c1CC1CCCCCC1C2

C-H: [c]1nnnc2c1CC1CCCCCC1C2 + hydrogen atom, [H] | 4.621
C-H: [CH]1CCCCC2Cc3cnnnc3CC12 + hydrogen atom, [H] | 4.240
C-H: [CH]1CCCC2Cc3cnnnc3CC2C1 + hydrogen atom, [H] | 4.214
C-H: [CH]1CCC2Cc3cnnnc3CC2CC1 + hydrogen atom, [H] | 4.195
C-H: [CH]1CCCCC2Cc3nnncc3CC12 + hydrogen atom, [H] | 4.180
C-H: [CH]1CCCC2Cc3nnncc3CC2C1 + hydrogen atom, [H] | 4.163
C-H: c1nnnc2c1CC1CCCCC[C]1C2 + hydrogen atom, [H] | 4.124
C-H: c1nnnc2c1C[C]1CCCCCC1C2 + hydrogen atom, [H] | 4.122
C-H: [CH]1c2nnncc2CC2CCCCCC12 + hydrogen atom, [H] | 3.867
C-H: [CH]1c2cnnnc2CC2CCCCCC12 + hydrogen atom, [H] | 3.775

### CS(=O)(=O)CC=NCS

C-H: [CH2]S(=O)(=O)CC=NCS + hydrogen atom, [H] | 4.539
C-H: CS(=O)(=O)C[C]=NCS + hydrogen atom, [H] | 4.316
C-C: [CH2]S(C)(=O)=O + [CH]=NCS | 4.094
C-H: CS(=O)(=O)[CH]C=NCS + hydrogen atom, [H] | 4.030
S-H: CS(=O)(=O)CC=NC[S] + hydrogen atom, [H] | 3.795
C-H: CS(=O)(=O)CC=N[CH]S + hydrogen atom, [H] | 3.665
C-S: methyl radical, [CH3] + O=[S](=O)CC=NCS | 3.214
C-N: CS(=O)(=O)CC=[N] + [CH2]S | 3.065
C-S: [CH2]N=CCS(C)(=O)=O + sulfanyl radical, [SH] | 2.693
C-S: C[S](=O)=O + [CH2]C=NCS | 2.640

### CP(C)c1cccc(C=C[Si](C)(C)C)c1

C-C: CP(C)c1c[c]ccc1 + [CH]=C[Si](C)(C)C | 4.914
C-H: CP(C)c1cc[c]c(C=C[Si](C)(C)C)c1 + hydrogen atom, [H] | 4.896
C-H: CP(C)c1c[c]cc(C=C[Si](C)(C)C)c1 + hydrogen atom, [H] | 4.861
C-H: CP(C)c1[c]ccc(C=C[Si](C)(C)C)c1 + hydrogen atom, [H] | 4.841
C-H: CP(C)c1[c]c(C=C[Si](C)(C)C)ccc1 + hydrogen atom, [H] | 4.801
C-Si: [CH]=Cc1cccc(P(C)C)c1 + C[Si](C)C | 4.447
C-H: CP(C)c1cccc(C=[C][Si](C)(C)C)c1 + hydrogen atom, [H] | 4.429
C-H: [CH2][Si](C)(C)C=Cc1cccc(P(C)C)c1 + hydrogen atom, [H] | 4.396
C-H: CP(C)c1cccc([C]=C[Si](C)(C)C)c1 + hydrogen atom, [H] | 4.349
C-H: [CH2]P(C)c1cccc(C=C[Si](C)(C)C)c1 + hydrogen atom, [H] | 4.201
C-Si: C[Si](C)C=Cc1cccc(P(C)C)c1 + methyl radical, [CH3] | 3.925
C-P: C[P]C + C[Si](C)(C)C=Cc1c[c]ccc1 | 3.685
C-P: methyl radical, [CH3] + C[P]c1cccc(C=C[Si](C)(C)C)c1 | 3.041

### COCOC(=S)CC1CCC1

C-H: COCOC(=S)CC1[CH]CC1 + hydrogen atom, [H] | 4.361
C-H: COCOC(=S)CC1C[CH]C1 + hydrogen atom, [H] | 4.350
C-H: [CH2]OCOC(=S)CC1CCC1 + hydrogen atom, [H] | 4.253
C-H: CO[CH]OC(=S)CC1CCC1 + hydrogen atom, [H] | 4.251
C-H: COCOC(=S)C[C]1CCC1 + hydrogen atom, [H] | 4.245
C-O: COC[O] + S=[C]CC1CCC1 | 4.009
C-H: COCOC(=S)[CH]C1CCC1 + hydrogen atom, [H] | 3.898
C-O: methoxy radical, C[O] + [CH2]OC(=S)CC1CCC1 | 3.855
C-C: COCO[C]=S + [CH2]C1CCC1 | 3.850
C-O: methyl radical, [CH3] + [O]COC(=S)CC1CCC1 | 3.603
C-C: [CH2]C(=S)OCOC + [CH]1CCC1 | 3.488
C-O: [CH2]OC + [O]C(=S)CC1CCC1 | 2.825